C60 fullerenes with a closed shell (from a machine-learned potential, ±17 kJ/mol), computed:

| cage | pairs of pentagons that share an edge | roundness (shortest over longest axis) | energy above the lowest C60 cage with a closed shell (kJ/mol) |
| --- | --- | --- | --- |
| C60 no. 272 | 11 | 0.66 | 977 |
| C60 no. 354 | 9 | 0.68 | 748 |
| C60 no. 535 | 9 | 0.71 | 801 |
| C60 no. 465 | 9 | 0.63 | 811 |
| C60 no. 1754 | 6 | 0.76 | 578 |
| C60 no. 1089 | 8 | 0.71 | 752 |
| C60 no. 536 | 9 | 0.65 | 856 |
| C60 no. 853 | 7 | 0.76 | 669 |
| C60 no. 1194 | 8 | 0.67 | 810 |
| C60 no. 690 | 10 | 0.76 | 913 |
| C60 no. 838 | 8 | 0.80 | 685 |
| C60 no. 240 | 11 | 0.58 | 1125 |

Isomers of C44 with a closed shell (from a machine-learned potential, ±0.17 eV):

- C44 no. 66: pairs of pentagons that share an edge 13, roundness (shortest over longest axis) 0.66, energy above the lowest C44 cage with a closed shell 6.14 eV
- C44 no. 58: pairs of pentagons that share an edge 12, roundness (shortest over longest axis) 0.75, energy above the lowest C44 cage with a closed shell 3.66 eV
- C44 no. 86: pairs of pentagons that share an edge 12, roundness (shortest over longest axis) 0.71, energy above the lowest C44 cage with a closed shell 5.87 eV
- C44 no. 30: pairs of pentagons that share an edge 11, roundness (shortest over longest axis) 0.77, energy above the lowest C44 cage with a closed shell 2.72 eV
- C44 no. 56: pairs of pentagons that share an edge 10, roundness (shortest over longest axis) 0.76, energy above the lowest C44 cage with a closed shell 1.77 eV
- C44 no. 15: pairs of pentagons that share an edge 12, roundness (shortest over longest axis) 0.66, energy above the lowest C44 cage with a closed shell 3.93 eV
- C44 no. 39: pairs of pentagons that share an edge 10, roundness (shortest over longest axis) 0.71, energy above the lowest C44 cage with a closed shell 1.79 eV
- C44 no. 62: pairs of pentagons that share an edge 11, roundness (shortest over longest axis) 0.78, energy above the lowest C44 cage with a closed shell 2.68 eV
- C44 no. 69: pairs of pentagons that share an edge 9, roundness (shortest over longest axis) 0.84, energy above the lowest C44 cage with a closed shell 0.81 eV
- C44 no. 32: pairs of pentagons that share an edge 10, roundness (shortest over longest axis) 0.74, energy above the lowest C44 cage with a closed shell 1.68 eV
- C44 no. 55: pairs of pentagons that share an edge 9, roundness (shortest over longest axis) 0.76, energy above the lowest C44 cage with a closed shell 0.70 eV
- C44 no. 68: pairs of pentagons that share an edge 10, roundness (shortest over longest axis) 0.87, energy above the lowest C44 cage with a closed shell 1.62 eV
- C44 no. 79: pairs of pentagons that share an edge 10, roundness (shortest over longest axis) 0.82, energy above the lowest C44 cage with a closed shell 2.59 eV
- C44 no. 9: pairs of pentagons that share an edge 15, roundness (shortest over longest axis) 0.61, energy above the lowest C44 cage with a closed shell 6.85 eV
- C44 no. 88: pairs of pentagons that share an edge 9, roundness (shortest over longest axis) 0.82, energy above the lowest C44 cage with a closed shell 1.44 eV
- C44 no. 21: pairs of pentagons that share an edge 13, roundness (shortest over longest axis) 0.66, energy above the lowest C44 cage with a closed shell 4.70 eV
- C44 no. 64: pairs of pentagons that share an edge 11, roundness (shortest over longest axis) 0.75, energy above the lowest C44 cage with a closed shell 3.03 eV
- C44 no. 78: pairs of pentagons that share an edge 9, roundness (shortest over longest axis) 0.81, energy above the lowest C44 cage with a closed shell 1.42 eV

Isomers of C54 with a closed shell (from a machine-learned potential, ±17 kJ/mol):

cage,pairs of pentagons that share an edge,roundness (shortest over longest axis),energy above the lowest C54 cage with a closed shell (kJ/mol)
C54 no. 369,6,0.83,128
C54 no. 547,6,0.80,175
C54 no. 342,6,0.77,178
C54 no. 366,7,0.79,218
C54 no. 339,7,0.83,221
C54 no. 446,7,0.78,222
C54 no. 422,7,0.80,230
C54 no. 461,7,0.76,256
C54 no. 554,7,0.75,278
C54 no. 529,7,0.79,306
C54 no. 259,8,0.73,315
C54 no. 247,8,0.72,343
C54 no. 335,8,0.74,358
C54 no. 107,9,0.69,402
C54 no. 102,9,0.69,420
C54 no. 378,9,0.79,420
C54 no. 194,9,0.72,427
C54 no. 59,9,0.65,445
C54 no. 356,9,0.76,446
C54 no. 183,9,0.65,471
C54 no. 258,10,0.76,474
C54 no. 191,10,0.72,491
C54 no. 91,10,0.66,535
C54 no. 286,10,0.70,551
C54 no. 206,10,0.63,596
C54 no. 393,10,0.68,630
C54 no. 273,10,0.62,647
C54 no. 18,13,0.60,729
C54 no. 6,13,0.58,770
C54 no. 9,13,0.56,796

Isomers of C56 with a closed shell (machine-learned potential, ±4 kcal/mol):

cage         pairs of pentagons that share an edge  roundness (shortest over longest axis)  energy above the lowest C56 cage with a closed shell (kcal/mol)
C56 no. 812  7                                      0.74                                    83.1
C56 no. 364  8                                      0.70                                    96.9
C56 no. 465  8                                      0.78                                    97.3
C56 no. 254  8                                      0.70                                    100.3
C56 no. 250  8                                      0.64                                    109.4
C56 no. 359  8                                      0.69                                    110.5
C56 no. 291  9                                      0.71                                    111.7
C56 no. 209  9                                      0.64                                    112.3
C56 no. 400  9                                      0.75                                    119.1
C56 no. 372  9                                      0.73                                    120.7
C56 no. 412  9                                      0.69                                    130.3
C56 no. 295  11                                     0.60                                    205.4

Isomers of C60 with a closed shell (machine-learned potential, ±0.17 eV):

cage          pairs of pentagons that share an edge  roundness (shortest over longest axis)  energy above the lowest C60 cage with a closed shell (eV)
C60 no. 195   10                                     0.65                                    9.90
C60 no. 644   8                                      0.68                                    7.47
C60 no. 458   9                                      0.60                                    9.54
C60 no. 817   7                                      0.82                                    6.61
C60 no. 1673  6                                      0.80                                    6.14
C60 no. 1434  6                                      0.75                                    6.34
C60 no. 94    11                                     0.57                                    10.67
C60 no. 1220  7                                      0.67                                    7.18
C60 no. 1051  7                                      0.72                                    7.14
C60 no. 990   7                                      0.75                                    6.51
C60 no. 1500  6                                      0.77                                    5.98
C60 no. 1497  6                                      0.73                                    6.07
C60 no. 1228  7                                      0.72                                    6.50
C60 no. 1290  7                                      0.75                                    6.80
C60 no. 925   7                                      0.71                                    7.00
C60 no. 1431  6                                      0.77                                    5.75
C60 no. 797   7                                      0.74                                    6.57
C60 no. 677   9                                      0.69                                    8.72
C60 no. 1700  7                                      0.82                                    6.59
C60 no. 161   10                                     0.64                                    9.47
C60 no. 577   7                                      0.74                                    6.59
C60 no. 68    11                                     0.60                                    10.48
C60 no. 1712  6                                      0.87                                    5.58
C60 no. 937   7                                      0.67                                    7.20
C60 no. 1559  6                                      0.79                                    5.78
C60 no. 237   10                                     0.63                                    9.68
C60 no. 1300  7                                      0.70                                    7.35
C60 no. 1692  8                                      0.74                                    8.28
C60 no. 781   6                                      0.71                                    6.12
C60 no. 368   8                                      0.64                                    7.99

Isomers of C60 with a closed shell (machine-learned potential, ±17 kJ/mol):

cage          pairs of pentagons that share an edge  roundness (shortest over longest axis)  energy above the lowest C60 cage with a closed shell (kJ/mol)
C60 no. 1502  5                                      0.75                                    466
C60 no. 1737  5                                      0.82                                    505
C60 no. 960   6                                      0.79                                    509
C60 no. 1590  6                                      0.72                                    582
C60 no. 809   7                                      0.76                                    658
C60 no. 1539  7                                      0.83                                    675
C60 no. 1741  6                                      0.71                                    679
C60 no. 1601  7                                      0.77                                    684
C60 no. 1412  7                                      0.72                                    688
C60 no. 1172  7                                      0.70                                    696
C60 no. 717   8                                      0.68                                    708
C60 no. 629   8                                      0.70                                    719
C60 no. 1140  7                                      0.66                                    737
C60 no. 833   8                                      0.74                                    739
C60 no. 1268  8                                      0.75                                    756
C60 no. 1229  8                                      0.72                                    764
C60 no. 1377  8                                      0.65                                    794
C60 no. 673   8                                      0.67                                    815
C60 no. 143   9                                      0.63                                    821
C60 no. 508   9                                      0.66                                    825
C60 no. 746   8                                      0.70                                    836
C60 no. 507   10                                     0.69                                    850
C60 no. 1652  8                                      0.69                                    863
C60 no. 107   10                                     0.62                                    934
C60 no. 461   9                                      0.59                                    963
C60 no. 334   9                                      0.58                                    1047
C60 no. 156   11                                     0.59                                    1053
C60 no. 164   11                                     0.59                                    1119
C60 no. 53    12                                     0.53                                    1129
C60 no. 9     12                                     0.53                                    1139